Calculated deprotonation enthalpies (isolated molecules, 298.15 K, ±0.5 kcal/mol)

**CCc1nc(NC(C)=O)co1**

ion formed: atom, deprotonation enthalpy (kcal/mol)
- CCc1nc([N-]C(C)=O)co1: N, 349.5
- [CH2-]C(=O)Nc1coc(CC)n1: C, 369.3

**Cc1nonc1CO**

- Cc1nonc1C[O-]: O, 358.9